Electron affinities of radicals (computed, gas phase, 298.15 K, ±1.9 kJ/mol)

radical	anion	electron affinity (kJ/mol)
COC(=O)[CH]OC(C)=S	COC(=O)[CH-]OC(C)=S	202.8
COC(=S)[CH]C(=O)O	COC(=S)[CH-]C(=O)O	283.4
COC(=S)CB([O])O	COC(=S)CB([O-])O	315.4
COC(=S)CC([O])=O	COC(=S)CC(=O)[O-]	367.4